Electron affinities of radicals, calculated (isolated molecules, 298.15 K, from a machine-learned potential, ±0.03 eV)

radical	anion	electron affinity (eV)
[CH2]C(=O)c1ccc2ccc(N(C)C)cc2n1	[CH2-]C(=O)c1ccc2ccc(N(C)C)cc2n1	2.038